## Computed conformers (gas phase, atoms numbered as in the SMILES, hydrogens last, machine-learned potential, ±0.1 kcal/mol)

### OC[C@@H](C[C@H]1CO1)c1ccco1

conformer	shape	ΔE (kcal/mol)
1	H13-O1-C2-C3 -81°; O1-C2-C3-C4 52°; C2-C3-C4-C5 51°; C3-C4-C5-C6 -147°; C2-C3-C8-C9 116°; hydrogen bond O1-H···O7 2.02 Å	0.00
2	H13-O1-C2-C3 68°; O1-C2-C3-C4 -70°; C2-C3-C4-C5 71°; C3-C4-C5-C6 -151°; C2-C3-C8-C9 -13°; hydrogen bond O1-H···O7 1.91 Å	0.60
3	H13-O1-C2-C3 -57°; O1-C2-C3-C4 -51°; C2-C3-C4-C5 -55°; C3-C4-C5-C6 -132°; C2-C3-C8-C9 120°	1.41
4	H13-O1-C2-C3 -56°; O1-C2-C3-C4 -53°; C2-C3-C4-C5 -59°; C3-C4-C5-C6 96°; C2-C3-C8-C9 122°	1.99
5	H13-O1-C2-C3 52°; O1-C2-C3-C4 176°; C2-C3-C4-C5 -66°; C3-C4-C5-C6 -136°; C2-C3-C8-C9 105°	2.27

### OC[C@@H](CCCl)[C@H]1CO1

conformer	shape	ΔE (kcal/mol)
1	H10-O1-C2-C3 56°; O1-C2-C3-C4 171°; C2-C3-C4-C5 -71°; C3-C4-C5-Cl6 -65°; C2-C3-C7-C8 -41°; hydrogen bond O1-H···O9 2.00 Å	0.00
2	H10-O1-C2-C3 -179°; O1-C2-C3-C4 174°; C2-C3-C4-C5 -177°; C3-C4-C5-Cl6 177°; C2-C3-C7-C8 90°	0.44
3	H10-O1-C2-C3 179°; O1-C2-C3-C4 -63°; C2-C3-C4-C5 -175°; C3-C4-C5-Cl6 178°; C2-C3-C7-C8 86°	0.67
4	H10-O1-C2-C3 -69°; O1-C2-C3-C4 179°; C2-C3-C4-C5 -168°; C3-C4-C5-Cl6 66°; C2-C3-C7-C8 95°	0.71
5	H10-O1-C2-C3 63°; O1-C2-C3-C4 159°; C2-C3-C4-C5 77°; C3-C4-C5-Cl6 -68°; C2-C3-C7-C8 -41°; hydrogen bond O1-H···O9 2.07 Å	1.19

### OC[C@@H](CCCl)c1ccc(F)cc1

conformer	shape	ΔE (kcal/mol)
1	H14-O1-C2-C3 57°; O1-C2-C3-C4 176°; C2-C3-C4-C5 -179°; C3-C4-C5-Cl6 63°; C2-C3-C7-C8 -61°	0.00
2	H14-O1-C2-C3 59°; O1-C2-C3-C4 175°; C2-C3-C4-C5 -176°; C3-C4-C5-Cl6 178°; C2-C3-C7-C8 111°	0.73
3	H14-O1-C2-C3 -174°; O1-C2-C3-C4 -49°; C2-C3-C4-C5 -52°; C3-C4-C5-Cl6 -60°; C2-C3-C7-C8 123°	1.30
4	H14-O1-C2-C3 -179°; O1-C2-C3-C4 62°; C2-C3-C4-C5 -175°; C3-C4-C5-Cl6 179°; C2-C3-C7-C8 112°	1.54
5	H14-O1-C2-C3 -176°; O1-C2-C3-C4 -57°; C2-C3-C4-C5 -172°; C3-C4-C5-Cl6 178°; C2-C3-C7-C8 113°	2.00

### OC[C@@H](CCCl)c1ccco1

conformer	shape	ΔE (kcal/mol)
1	H12-O1-C2-C3 -56°; O1-C2-C3-C4 -56°; C2-C3-C4-C5 -177°; C3-C4-C5-Cl6 63°; C2-C3-C7-C8 122°	0.00
2	H12-O1-C2-C3 51°; O1-C2-C3-C4 178°; C2-C3-C4-C5 -57°; C3-C4-C5-Cl6 -58°; C2-C3-C7-C8 105°	1.58
3	H12-O1-C2-C3 -57°; O1-C2-C3-C4 -49°; C2-C3-C4-C5 -53°; C3-C4-C5-Cl6 -173°; C2-C3-C7-C8 123°	1.95
4	H12-O1-C2-C3 68°; O1-C2-C3-C4 58°; C2-C3-C4-C5 -174°; C3-C4-C5-Cl6 66°; C2-C3-C7-C8 -59°	2.33
5	H12-O1-C2-C3 176°; O1-C2-C3-C4 60°; C2-C3-C4-C5 -176°; C3-C4-C5-Cl6 66°; C2-C3-C7-C8 -61°	2.72

### OC[C@@H](CCF)c1ccc(C(F)(F)F)cc1

conformer	shape	ΔE (kcal/mol)
1	H17-O1-C2-C3 -75°; O1-C2-C3-C4 -62°; C2-C3-C4-C5 -174°; C3-C4-C5-F6 60°; C2-C3-C7-C8 -77°	0.00
2	H17-O1-C2-C3 82°; O1-C2-C3-C4 -50°; C2-C3-C4-C5 -57°; C3-C4-C5-F6 74°; C2-C3-C7-C8 129°	0.17
3	H17-O1-C2-C3 -176°; O1-C2-C3-C4 -55°; C2-C3-C4-C5 -171°; C3-C4-C5-F6 59°; C2-C3-C7-C8 119°	0.19
4	H17-O1-C2-C3 176°; O1-C2-C3-C4 61°; C2-C3-C4-C5 -176°; C3-C4-C5-F6 59°; C2-C3-C7-C8 118°	0.56
5	H17-O1-C2-C3 -77°; O1-C2-C3-C4 74°; C2-C3-C4-C5 -62°; C3-C4-C5-F6 78°; C2-C3-C7-C8 115°	0.73

### OC[C@@H](CCc1ccccc1)[C@@H]1CO1

conformer	shape	ΔE (kcal/mol)
1	H15-O1-C2-C3 -57°; O1-C2-C3-C4 -52°; C2-C3-C4-C5 -58°; C3-C4-C5-C6 -57°; C4-C5-C6-C7 114°; hydrogen bond O1-H···O14 2.04 Å	0.00
2	H15-O1-C2-C3 42°; O1-C2-C3-C4 167°; C2-C3-C4-C5 -71°; C3-C4-C5-C6 -60°; C4-C5-C6-C7 101°; hydrogen bond O1-H···O14 2.05 Å	0.36
3	H15-O1-C2-C3 44°; O1-C2-C3-C4 167°; C2-C3-C4-C5 -167°; C3-C4-C5-C6 -69°; C4-C5-C6-C7 123°; hydrogen bond O1-H···O14 1.99 Å	0.38
4	H15-O1-C2-C3 45°; O1-C2-C3-C4 168°; C2-C3-C4-C5 -177°; C3-C4-C5-C6 178°; C4-C5-C6-C7 82°; hydrogen bond O1-H···O14 2.04 Å	0.51
5	H15-O1-C2-C3 -44°; O1-C2-C3-C4 -58°; C2-C3-C4-C5 -168°; C3-C4-C5-C6 58°; C4-C5-C6-C7 -112°; hydrogen bond O1-H···O14 1.99 Å	0.81